**Conformers, calculated (gas phase, atoms numbered as in the SMILES, hydrogens last, machine-learned potential, ±0.004 eV)**

CCOc1nc(Cl)nc2nc(NC(=O)c3c[nH]c(F)n3)nc(Br)c12

| conformer | shape | energy above the lowest (eV) |
| --- | --- | --- |
| 1 | C1-C2-O3-C4 180°; C2-O3-C4-N5 0°; N10-C11-N12-C13 180°; C11-N12-C13-O14 0°; N12-C13-C15-C16 -180°; hydrogen bond N12-H···N20 2.21 Å | 0.000 |
| 2 | C1-C2-O3-C4 -180°; C2-O3-C4-N5 0°; N10-C11-N12-C13 0°; C11-N12-C13-O14 0°; N12-C13-C15-C16 180° | 0.007 |
| 3 | C1-C2-O3-C4 -82°; C2-O3-C4-N5 -2°; N10-C11-N12-C13 0°; C11-N12-C13-O14 -1°; N12-C13-C15-C16 -180°; hydrogen bond N12-H···N20 2.22 Å | 0.023 |
| 4 | C1-C2-O3-C4 -82°; C2-O3-C4-N5 -1°; N10-C11-N12-C13 10°; C11-N12-C13-O14 -149°; N12-C13-C15-C16 -155° | 0.143 |

CCOc1nc(Cl)nn1COc1nnc(Br)cc1C#COC

| conformer | shape | energy above the lowest (eV) |
| --- | --- | --- |
| 1 | C1-C2-O3-C4 164°; C2-O3-C4-N5 22°; N8-N9-C10-O11 -61°; N9-C10-O11-C12 -72°; C10-O11-C12-N13 -7° | 0.000 |
| 2 | C1-C2-O3-C4 176°; C2-O3-C4-N5 -1°; N8-N9-C10-O11 -81°; N9-C10-O11-C12 -176°; C10-O11-C12-N13 1° | 0.019 |
| 3 | C1-C2-O3-C4 -79°; C2-O3-C4-N5 -4°; N8-N9-C10-O11 -80°; N9-C10-O11-C12 -176°; C10-O11-C12-N13 1° | 0.023 |
| 4 | C1-C2-O3-C4 -85°; C2-O3-C4-N5 10°; N8-N9-C10-O11 -60°; N9-C10-O11-C12 -72°; C10-O11-C12-N13 -7° | 0.035 |
| 5 | C1-C2-O3-C4 179°; C2-O3-C4-N5 -1°; N8-N9-C10-O11 -86°; N9-C10-O11-C12 -180°; C10-O11-C12-N13 1° | 0.070 |